Interaction energies, computed (gas phase, molecules kept rigid in the shapes that they have in contact, zero with the same shapes far apart, ±0.4 kJ/mol)

C=CCSC#N and ethylene (C=C), S···C

distance (Å): energy (kJ/mol)
3.64: -8
3.84: -13
4.04: -14
4.24: -13
4.44: -12
4.74: -9
5.04: -7
5.54: -4
6.04: -3
7.04: -1
8.04: -1
10.04: 0

OCCCP and c1cnc[nH]1, H···N

1.53: -15
1.73: -32
1.93: -36
2.13: -34
2.33: -30
2.63: -23
2.93: -18
3.43: -11
3.93: -7
4.93: -3
5.93: -2
7.93: -1